## Conformers of C=CO[C@]1(S(=O)(=O)CCl)CCC[C@H]2[C@@H](C)[C@H](C)C[C@@]21CF (computed, gas phase, atoms numbered as in the SMILES, hydrogens last, ±0.4 kJ/mol)

conformer,shape,energy above the lowest (kJ/mol)
1,C1-C2-O3-C4 154°; C2-O3-C4-S5 77°; O3-C4-S5-O6 -47°; C4-S5-C8-Cl9 -64°; C18-C19-C20-F21 -42°; O3 on C4 axial; S5 on C4 equatorial; C14 on C13 equatorial; C18 on C19 equatorial; C20 on C19 axial,0.00
2,C1-C2-O3-C4 158°; C2-O3-C4-S5 82°; O3-C4-S5-O6 -55°; C4-S5-C8-Cl9 101°; C18-C19-C20-F21 165°; O3 on C4 axial; S5 on C4 equatorial; C14 on C13 equatorial; C18 on C19 equatorial; C20 on C19 axial,1.24
3,C1-C2-O3-C4 151°; C2-O3-C4-S5 81°; O3-C4-S5-O6 -50°; C4-S5-C8-Cl9 -166°; C18-C19-C20-F21 -41°; O3 on C4 axial; S5 on C4 equatorial; C14 on C13 equatorial; C18 on C19 equatorial; C20 on C19 axial,2.46
4,C1-C2-O3-C4 -171°; C2-O3-C4-S5 94°; O3-C4-S5-O6 64°; C4-S5-C8-Cl9 -72°; C18-C19-C20-F21 -42°; O3 on C4 axial; S5 on C4 equatorial; C14 on C13 equatorial; C18 on C19 equatorial; C20 on C19 axial,10.08
5,C1-C2-O3-C4 -166°; C2-O3-C4-S5 99°; O3-C4-S5-O6 -160°; C4-S5-C8-Cl9 -72°; C18-C19-C20-F21 64°; O3 on C4 axial; S5 on C4 equatorial; C14 on C13 equatorial; C18 on C19 equatorial; C20 on C19 axial,10.16